A molecule relaxed and distorted, calculated positions (Å). Atoms in the order of the SMILES, hydrogens last

C=C(/C=C/c1ccncc1)NC(C)=O

4.688 eV higher:
atom x y z
C1 -2.378 -1.062 1.988
C2 -1.458 -1.055 0.944
C3 -0.590 0.239 0.902
C4 0.421 0.535 -0.057
C5 1.278 1.530 0.010
C6 1.153 2.792 0.814
C7 2.203 3.882 0.670
N8 3.208 3.612 -0.057
C9 3.465 2.685 -0.912
C10 2.517 1.565 -0.846
N11 -1.412 -1.722 -0.213
C12 -2.148 -2.918 -0.408
C13 -1.826 -3.517 -1.721
O14 -2.758 -3.403 0.506
H15 -2.029 -0.472 2.782
H16 -2.994 -1.808 1.934
H17 -0.442 1.033 1.606
H18 0.655 -0.273 -0.796
H19 0.364 2.816 1.434
H20 2.167 4.611 1.289
H21 4.293 2.539 -1.393
H22 2.706 0.649 -1.445
H23 -0.960 -1.288 -0.912
H24 -2.699 -4.191 -1.969
H25 -1.833 -2.807 -2.629
H26 -0.933 -4.113 -1.720

Relaxed:
atom x y z
C1 -2.243 -1.035 1.986
C2 -1.464 -0.853 0.906
C3 -0.515 0.257 0.875
C4 0.461 0.453 -0.026
C5 1.397 1.579 -0.018
C6 1.216 2.730 0.754
C7 2.165 3.738 0.701
N8 3.268 3.693 -0.056
C9 3.434 2.596 -0.796
C10 2.542 1.532 -0.814
N11 -1.480 -1.671 -0.233
C12 -2.103 -2.886 -0.385
C13 -1.870 -3.524 -1.734
O14 -2.753 -3.423 0.487
H15 -2.135 -0.346 2.809
H16 -2.941 -1.850 2.060
H17 -0.630 0.954 1.694
H18 0.636 -0.271 -0.813
H19 0.342 2.857 1.376
H20 2.034 4.636 1.292
H21 4.327 2.565 -1.408
H22 2.741 0.672 -1.438
H23 -1.013 -1.309 -1.044
H24 -2.680 -4.218 -1.934
H25 -1.805 -2.791 -2.537
H26 -0.936 -4.084 -1.703